Bond dissociation enthalpy by substituent, calculated (isolated molecules, 298.15 K, machine-learned potential, ±2 kJ/mol)

substituent: molecule, product, bond dissociation enthalpy (kJ/mol)
dimethylamino: CC(CCN(C)C)N(C)C, [CH2]C(C)N(C)C + [CH2]N(C)C, 339
acetyl: CC(=O)CCC(C)N(C)C, [CH2]C(C)=O + [CH2]C(C)N(C)C, 353
acetamido: CC(=O)NCCC(C)N(C)C, [CH2]NC(C)=O + [CH2]C(C)N(C)C, 357
carboxy: CC(CCC(=O)O)N(C)C, [CH2]C(C)N(C)C + [CH2]C(=O)O, 366
methyl: CCCC(C)N(C)C, [CH2]C + [CH2]C(C)N(C)C, 369

hydroxymethyl: O=C(NC(S)CO)c1ccccc1, O=C(NC(S)CO)c1[c]cccc1 + [H], 463
fluoro: O=C(NC(F)S)c1ccccc1, O=C(NC(F)S)c1[c]cccc1 + [H], 464
hydroxy: O=C(NC(O)S)c1ccccc1, O=C(NC(O)S)c1[c]cccc1 + [H], 465
formyl: O=CC(S)NC(=O)c1ccccc1, O=CC(S)NC(=O)c1[c]cccc1 + [H], 466
vinyl: C=CC(S)NC(=O)c1ccccc1, C=CC(S)NC(=O)c1[c]cccc1 + [H], 467

H: C=CC(C)=N, C=CC(C)=[N] + [H], 382
isopropenyl: C=CC(=N)CC(=C)C, C=CC(=[N])CC(=C)C + [H], 383
methylthio: C=CC(=N)CSC, C=CC(=[N])CSC + [H], 385
2-thienyl: C=CC(=N)Cc1cccs1, C=CC(=[N])Cc1cccs1 + [H], 387
acetoxy: C=CC(=N)COC(C)=O, C=CC(=[N])COC(C)=O + [H], 392